# Reaction thermochemistry, calculated (gas phase, 298.15 K, ±0.7 kcal/mol)

reaction	type	heat of reaction (kcal/mol)	ΔG (kcal/mol)	log10 K
Brc1ccc2nc(C3CC3)[nH]c2c1 + ClCl ⇌ ClC1CC1c1nc2ccc(Br)cc2[nH]1 + Cl	chlorination of a saturated carbon	-27.8	-27.1	19.9
Brc1ccc2nc(C3CC3)[nH]c2c1 + O[N+](=O)[O-] ⇌ O=[N+]([O-])c1c(Br)ccc2nc(C3CC3)[nH]c12 + O	nitration of the aromatic ring with nitric acid	-26.1	-24.3	17.8
Brc1ccc2nc(C3CC3)[nH]c2c1 + ClCl ⇌ ClC1(c2nc3ccc(Br)cc3[nH]2)CC1 + Cl	chlorination of a saturated carbon	-28.7	-27.8	20.4
Brc1ccc2nc(C3CC3)[nH]c2c1 + [H][H] ⇌ CC(C)c1nc2ccc(Br)cc2[nH]1	opening of the three-membered ring with hydrogen	-36.0	-28.1	20.6
CN1CCC([N+](=O)[O-])C1 + ClCl ⇌ CN1CCC([N+](=O)[O-])C1Cl + Cl	chlorination of a saturated carbon	-35.0	-34.6	25.4
CN1CCC([N+](=O)[O-])C1 + 3 [H][H] ⇌ CN1CCC(N)C1 + 2 O	reduction of the nitro group with hydrogen	-103.1	-99.7	73.0
CN1CCC([N+](=O)[O-])C1 + ClCl ⇌ CN1CCC(Cl)([N+](=O)[O-])C1 + Cl	chlorination of a saturated carbon	-25.3	-24.6	18.0
C=Cc1ncc(C(=O)O)cn1 ⇌ C=Cc1ncccn1 + O=C=O	loss of carbon dioxide	-5.3	-15.8	11.6
C=Cc1ncc(C(=O)O)cn1 + C=CC=C ⇌ O=C(O)c1cnc(C2CC=CCC2)nc1	Diels-Alder reaction with 1,3-butadiene	-38.0	-23.3	17.1
C=Cc1ncc(C(=O)O)cn1 + C ⇌ C=C + Cc1ncc(C(=O)O)cn1	exchange of groups with methane	6.4	4.7	-3.5
C=Cc1ncc(C(=O)O)cn1 + Br ⇌ CC(Br)c1ncc(C(=O)O)cn1	addition of hydrogen bromide to the C=C bond	-15.1	-4.3	3.2